**Calculated enthalpies of isomers (gas phase, 298.15 K)**

C10H14O3 (±0.02 eV)

| isomer | enthalpy above the lowest of these (eV) |
| --- | --- |
| O=C(O)[C@H]1CCC(=O)[C@H](C2CC2)C1 | 0.000 |
| COC(CO)(OC)c1ccccc1 | 0.816 |
| C=CC[C@H](C=C)OC(=O)CC(C)=O | 0.937 |
| C=C[C@H](OC(=O)CC=O)C1CCC1 | 1.417 |
| C=C/C=C/CO[C@H](C=C)CC(=O)O | 1.469 |

C5H10N2O2 (±0.008 eV)

| isomer | enthalpy above the lowest of these (eV) |
| --- | --- |
| NCCC(=O)/C=C(/N)O | 0.000 |
| NCCC(=O)/C=C(\N)O | 0.284 |

C10H14O3 (±0.01 eV)

| isomer | enthalpy above the lowest of these (eV) |
| --- | --- |
| C=C[C@H](OC/C=C/C(=O)O)C(=C)C | 0.000 |
| C=C[C@H](OC/C=C\C(=O)O)C(=C)C | 0.039 |